Conformers, computed (gas phase, atoms numbered as in the SMILES, hydrogens last, ±0.1 kcal/mol):

**CS[C@@H]1CCC[C@H]1C(N)=O**

| conformer | shape | ΔE (kcal/mol) |
| --- | --- | --- |
| 1 | C1-S2-C3-C4 -72°; C6-C7-C8-N9 -177°; C7-C8-N9-H22 -171° | 0.00 |
| 2 | C1-S2-C3-C4 -74°; C6-C7-C8-N9 -173°; C7-C8-N9-H22 -12° | 0.25 |
| 3 | C1-S2-C3-C4 58°; C6-C7-C8-N9 -172°; C7-C8-N9-H22 -14° | 0.29 |
| 4 | C1-S2-C3-C4 -174°; C6-C7-C8-N9 -95°; C7-C8-N9-H22 171° | 1.16 |

**CS[C@@H]1CCC[C@H]1C1CC1**

| conformer | shape | ΔE (kcal/mol) |
| --- | --- | --- |
| 1 | C1-S2-C3-C4 -72°; C6-C7-C8-C9 -87° | 0.00 |
| 2 | C1-S2-C3-C4 -172°; C6-C7-C8-C9 -159° | 0.35 |
| 3 | C1-S2-C3-C4 -155°; C6-C7-C8-C9 -81° | 0.45 |
| 4 | C1-S2-C3-C4 -67°; C6-C7-C8-C9 -39° | 1.05 |
| 5 | C1-S2-C3-C4 60°; C6-C7-C8-C9 -161° | 1.12 |